# Computed deprotonation enthalpies (isolated molecules, 298.15 K, machine-learned potential, ±0.03 eV)

## COCc1ccc(-c2ccc(N)cc2)[nH]1

ion formed,atom,deprotonation enthalpy (eV)
COCc1ccc(-c2ccc(N)cc2)[n-]1,N,15.092
COCc1ccc(-c2ccc([NH-])cc2)[nH]1,N,15.607

## CN(C)c1nnn(C(=O)OC(=O)NC=NO)n1

ion formed,atom,deprotonation enthalpy (eV)
CN(C)c1nnn(C(=O)OC(=O)[N-]C=NO)n1,N,14.347
CN(C)c1nnn(C(=O)OC(=O)NC=N[O-])n1,O,14.759

## N#CC1CC(CO)C(=O)O1

ion formed,atom,deprotonation enthalpy (eV)
N#CC1C[C-](CO)C(=O)O1,C,15.132
N#CC1CC(C[O-])C(=O)O1,O,15.290
N#C[C-]1CC(CO)C(=O)O1,C,15.467

## C#Cc1cc(C(N)=O)cc(C(=O)OC)c1

ion formed,atom,deprotonation enthalpy (eV)
C#Cc1cc(C([NH-])=O)cc(C(=O)OC)c1,N,15.065
[C-]#Cc1cc(C(N)=O)cc(C(=O)OC)c1,C,15.750

## CC(=O)NN1CCC(C(N)=O)CC1=O

ion formed,atom,deprotonation enthalpy (eV)
CC(=O)[N-]N1CCC(C(N)=O)CC1=O,N,14.609
CC(=O)NN1CCC(C([NH-])=O)CC1=O,N,15.176
[CH2-]C(=O)NN1CCC(C(N)=O)CC1=O,C,15.428
CC(=O)NN1CCC(C(N)=O)[CH-]C1=O,C,15.525
CC(=O)NN1CC[C-](C(N)=O)CC1=O,C,15.739

## NC(=S)Nc1cccs1

ion formed,atom,deprotonation enthalpy (eV)
NC(=S)[N-]c1cccs1,N,14.451
[NH-]C(=S)Nc1cccs1,N,14.625